**Tautomers (computed, gas phase, 298.15 K, ±1.7 kJ/mol)**

tautomer A: tautomer B, ΔH (A to B) (kJ/mol), ΔG (A to B) (kJ/mol)
NC(=O)c1cc(=S)o[nH]1: NC(=O)c1cc(S)on1, -50, -55
N=C(O)c1cc(S)on1: NC(=O)c1cc(S)on1, -53, -56
NC(=O)C1=NOC(=S)C1: NC(=O)c1cc(S)on1, -30, -34
N=C(O)C1=NOC(=S)C1: NC(=O)c1cc(S)on1, -81, -88
NCc1cc(=O)[nH]o1: NCc1cc(O)no1, -17, -17
NCC1=NOC(=O)C1: NCc1cc(O)on1, 25, 25
NCc1cc(=O)o[nH]1: NCc1cc(O)on1, 7, 5